Reaction enthalpies from bond strengths, computed (gas phase, 298.15 K, bond dissociation enthalpies in kcal/mol, machine-learned potential, ±0.5 kcal/mol):

CON1CCC(C(C)=O)CC1=O + F -> CC(=O)C1CCN(F)C(=O)C1 + CO: ΔH 20.1 kcal/mol
  broken: N-O in CON1CCC(C(C)=O)CC1=O 59.8, F-H in F 136.3
  formed: N-F in CC(=O)C1CCN(F)C(=O)C1 71.3, O-H in CO 104.7

CC(O)(C#N)C(F)F + Cl -> FC(F)Cl + CC(O)C#N: ΔH 10.5 kcal/mol
  broken: C-C in CC(O)(C#N)C(F)F 78.9, Cl-H in Cl 103.0
  formed: C-Cl in FC(F)Cl 86.2, C-H in CC(O)C#N 85.2

C#CC=O + [H][H] -> C=O + C#C: ΔH -3.5 kcal/mol
  broken: C-C in C#CC=O 113.7, H-H in [H][H] 104.1
  formed: C-H in C=O 88.1, C-H in C#C 133.2

CN(C=CCC(=O)O)CCCO + C -> CCCN(C)C=CCC(=O)O + CO: ΔH 9.4 kcal/mol
  broken: C-C in CN(C=CCC(=O)O)CCCO 90.5, C-H in C 104.7
  formed: C-C in CCCN(C)C=CCC(=O)O 89.8, C-H in CO 96.0